Calculated conformers of CC(=O)C[N@]1C[C@@H]1c1ccc(Cl)cc1 (gas phase, atoms numbered as in the SMILES, hydrogens last, from a machine-learned potential, ±0.4 kJ/mol)

conformer	shape	relative energy (kJ/mol)
1	C1-C2-C4-N5 174°; C2-C4-N5-C6 156°; C6-C7-C8-C9 -158°	0.00
2	C1-C2-C4-N5 26°; C2-C4-N5-C6 159°; C6-C7-C8-C9 -153°	0.64
3	C1-C2-C4-N5 172°; C2-C4-N5-C6 156°; C6-C7-C8-C9 24°	1.49
4	C1-C2-C4-N5 -65°; C2-C4-N5-C6 -87°; C6-C7-C8-C9 -156°	2.22
5	C1-C2-C4-N5 19°; C2-C4-N5-C6 -94°; C6-C7-C8-C9 -156°	2.87